**Bond strengths, calculated (gas phase, 298.15 K, some bonds left out, ±0.5 kcal/mol)**

CC(=O)CC(=O)c1cccc(OC(C)=O)c1:

| bond | radicals formed | bond dissociation enthalpy (kcal/mol) |
| --- | --- | --- |
| C-C | C[C]=O (acetyl radical) + [CH2]C(=O)c1cccc(OC(C)=O)c1 | 77.6 |
| C-O | CC(=O)CC(=O)c1cccc([O])c1 + C[C]=O (acetyl radical) | 77.9 |
| C-C | [CH2]C(C)=O + CC(=O)Oc1cccc([C]=O)c1 | 78.6 |
| C-C | [CH3] (methyl radical) + CC(=O)Oc1cccc(C(=O)C[C]=O)c1 | 86.0 |
| C-H | CC(=O)[CH]C(=O)c1cccc(OC(C)=O)c1 + [H] (hydrogen atom) | 92.6 |
| C-C | CC(=O)CC(=O)c1cccc(O[C]=O)c1 + [CH3] (methyl radical) | 93.9 |
| C-H | [CH2]C(=O)CC(=O)c1cccc(OC(C)=O)c1 + [H] (hydrogen atom) | 96.1 |
| C-H | [CH2]C(=O)Oc1cccc(C(=O)CC(C)=O)c1 + [H] (hydrogen atom) | 98.9 |
| C-C | CC(=O)C[C]=O + CC(=O)Oc1c[c]ccc1 | 99.4 |
| C-O | CC(=O)CC(=O)c1c[c]ccc1 + CC([O])=O | 100.2 |
| C-H | CC(=O)CC(=O)c1c[c]cc(OC(C)=O)c1 + [H] (hydrogen atom) | 113.1 |
| C-H | CC(=O)CC(=O)c1[c]c(OC(C)=O)ccc1 + [H] (hydrogen atom) | 113.2 |
| C-H | CC(=O)CC(=O)c1[c]ccc(OC(C)=O)c1 + [H] (hydrogen atom) | 113.8 |
| C-H | CC(=O)CC(=O)c1cc[c]c(OC(C)=O)c1 + [H] (hydrogen atom) | 114.1 |

CC(=O)NCOC(=O)NC[N+](=O)[O-]:

| bond | radicals formed | bond dissociation enthalpy (kcal/mol) |
| --- | --- | --- |
| C-N | [CH2]NC(=O)OCNC(C)=O + O=[N+][O-] | 56.0 |
| C-C | [CH3] (methyl radical) + O=[C]NCOC(=O)NC[N+](=O)[O-] | 89.8 |
| C-O | [CH2]NC(C)=O + [O]C(=O)NC[N+](=O)[O-] | 90.1 |
| C-H | CC(=O)NCOC(=O)N[CH][N+](=O)[O-] + [H] (hydrogen atom) | 91.8 |
| C-H | [CH2]C(=O)NCOC(=O)NC[N+](=O)[O-] + [H] (hydrogen atom) | 98.4 |
| C-N | CC(=O)NCOC([NH])=O + [CH2][N+](=O)[O-] | 98.5 |
| C-N | C[C]=O (acetyl radical) + [NH]COC(=O)NC[N+](=O)[O-] | 99.1 |
| C-N | CC([NH])=O + [CH2]OC(=O)NC[N+](=O)[O-] | 100.3 |
| C-H | CC(=O)N[CH]OC(=O)NC[N+](=O)[O-] + [H] (hydrogen atom) | 101.0 |
| C-N | CC(=O)NCO[C]=O + [NH]C[N+](=O)[O-] | 102.6 |
| C-O | CC(=O)NC[O] + O=[C]NC[N+](=O)[O-] | 104.0 |
| N-H | CC(=O)[N]COC(=O)NC[N+](=O)[O-] + [H] (hydrogen atom) | 111.1 |
| N-H | CC(=O)NCOC(=O)[N]C[N+](=O)[O-] + [H] (hydrogen atom) | 111.8 |

CSc1cccnc1C(C)C:

| bond | radicals formed | bond dissociation enthalpy (kcal/mol) |
| --- | --- | --- |
| C-S | [CH3] (methyl radical) + CC(C)c1ncccc1[S] | 66.9 |
| C-S | C[S] + CC(C)c1[c]cccn1 | 85.0 |
| C-H | CSc1cccnc1[C](C)C + [H] (hydrogen atom) | 89.8 |
| C-H | [CH2]Sc1cccnc1C(C)C + [H] (hydrogen atom) | 94.4 |
| C-C | CSc1[c]nccc1 + C[CH]C (isopropyl radical) | 95.8 |
| C-H | [CH2]C(C)c1ncccc1SC + [H] (hydrogen atom) | 102.5 |
| C-H | CSc1cc[c]nc1C(C)C + [H] (hydrogen atom) | 106.9 |
| C-H | CSc1[c]ccnc1C(C)C + [H] (hydrogen atom) | 110.1 |
| C-H | CSc1c[c]cnc1C(C)C + [H] (hydrogen atom) | 113.1 |

BrCC=Cc1cccc(C2CC2)c1:

| bond | radicals formed | bond dissociation enthalpy (kcal/mol) |
| --- | --- | --- |
| C-Br | [Br] (bromine atom) + [CH2]C=Cc1cccc(C2CC2)c1 | 53.0 |
| C-H | Br[CH]C=Cc1cccc(C2CC2)c1 + [H] (hydrogen atom) | 82.2 |
| C-H | BrCC=Cc1cccc([C]2CC2)c1 + [H] (hydrogen atom) | 97.6 |
| C-C | [CH2]Br + [CH]=Cc1cccc(C2CC2)c1 | 101.3 |
| C-H | BrCC=[C]c1cccc(C2CC2)c1 + [H] (hydrogen atom) | 104.5 |
| C-H | BrCC=Cc1cccc(C2[CH]C2)c1 + [H] (hydrogen atom) | 108.2 |
| C-H | BrC[C]=Cc1cccc(C2CC2)c1 + [H] (hydrogen atom) | 108.2 |
| C-H | BrCC=Cc1[c]c(C2CC2)ccc1 + [H] (hydrogen atom) | 111.6 |
| C-H | BrCC=Cc1c[c]cc(C2CC2)c1 + [H] (hydrogen atom) | 112.6 |
| C-H | BrCC=Cc1[c]ccc(C2CC2)c1 + [H] (hydrogen atom) | 112.6 |
| C-C | BrCC=Cc1c[c]ccc1 + [CH]1CC1 | 112.7 |
| C-H | BrCC=Cc1cc[c]c(C2CC2)c1 + [H] (hydrogen atom) | 113.1 |
| C-C | [CH]=CCBr + [c]1cccc(C2CC2)c1 | 117.5 |

ON1CCOC(C(F)(F)F)C1:

| bond | radicals formed | bond dissociation enthalpy (kcal/mol) |
| --- | --- | --- |
| N-O | [OH] (hydroxyl radical) + FC(F)(F)C1C[N]CCO1 | 62.4 |
| O-H | [O]N1CCOC(C(F)(F)F)C1 + [H] (hydrogen atom) | 75.4 |
| C-C | ON1C[CH]OCC1 + F[C](F)F | 94.6 |
| C-H | ON1CCO[C](C(F)(F)F)C1 + [H] (hydrogen atom) | 95.8 |
| C-H | ON1[CH]COC(C(F)(F)F)C1 + [H] (hydrogen atom) | 96.1 |
| C-H | ON1[CH]C(C(F)(F)F)OCC1 + [H] (hydrogen atom) | 96.3 |
| C-H | ON1C[CH]OC(C(F)(F)F)C1 + [H] (hydrogen atom) | 97.1 |
| C-F | ON1CCOC([C](F)F)C1 + [F] (fluorine atom) | 126.5 |

CCC(C)CCN:

| bond | radicals formed | bond dissociation enthalpy (kcal/mol) |
| --- | --- | --- |
| C-C | [CH2]C(C)CC + [CH2]N | 81.3 |
| C-N | [CH2]CC(C)CC + [NH2] (amino radical) | 85.0 |
| C-C | [CH2]C (ethyl radical) + C[CH]CCN | 85.9 |
| C-C | C[CH]CC + [CH2]CN | 86.7 |
| C-C | CC[CH]CCN + [CH3] (methyl radical) | 87.0 |
| C-C | [CH3] (methyl radical) + [CH2]C(C)CCN | 88.9 |
| C-H | CCC(C)C[CH]N + [H] (hydrogen atom) | 91.5 |
| C-H | CC[C](C)CCN + [H] (hydrogen atom) | 96.3 |
| C-H | C[CH]C(C)CCN + [H] (hydrogen atom) | 98.5 |
| N-H | CCC(C)CC[NH] + [H] (hydrogen atom) | 99.2 |
| C-H | CCC(C)[CH]CN + [H] (hydrogen atom) | 99.3 |
| C-H | [CH2]CC(C)CCN + [H] (hydrogen atom) | 101.0 |
| C-H | [CH2]C(CC)CCN + [H] (hydrogen atom) | 101.1 |

OCC1OC1O:

| bond | radicals formed | bond dissociation enthalpy (kcal/mol) |
| --- | --- | --- |
| C-H | O[CH]C1OC1O + [H] (hydrogen atom) | 93.2 |
| C-O | [OH] (hydroxyl radical) + [CH2]C1OC1O | 94.1 |
| C-C | [CH2]O + OC1[CH]O1 | 94.2 |
| O-H | [O]C1OC1CO + [H] (hydrogen atom) | 100.2 |
| C-H | OC[C]1OC1O + [H] (hydrogen atom) | 101.6 |
| C-H | OCC1O[C]1O + [H] (hydrogen atom) | 105.7 |
| O-H | [O]CC1OC1O + [H] (hydrogen atom) | 107.6 |
| C-O | OCC1[CH]O1 + [OH] (hydroxyl radical) | 108.0 |

CC(C)c1cnc(S(C)(=O)=O)cn1:

| bond | radicals formed | bond dissociation enthalpy (kcal/mol) |
| --- | --- | --- |
| C-S | CC(C)c1cnc([S](=O)=O)cn1 + [CH3] (methyl radical) | 72.9 |
| C-S | CC(C)c1cn[c]cn1 + C[S](=O)=O | 75.6 |
| C-C | [CH3] (methyl radical) + C[CH]c1cnc(S(C)(=O)=O)cn1 | 76.3 |
| C-H | C[C](C)c1cnc(S(C)(=O)=O)cn1 + [H] (hydrogen atom) | 85.4 |
| C-C | C[CH]C (isopropyl radical) + CS(=O)(=O)c1cn[c]cn1 | 99.8 |
| C-H | [CH2]C(C)c1cnc(S(C)(=O)=O)cn1 + [H] (hydrogen atom) | 102.5 |
| C-H | [CH2]S(=O)(=O)c1cnc(C(C)C)cn1 + [H] (hydrogen atom) | 104.8 |
| C-H | CC(C)c1[c]nc(S(C)(=O)=O)cn1 + [H] (hydrogen atom) | 108.3 |
| C-H | CC(C)c1cnc(S(C)(=O)=O)[c]n1 + [H] (hydrogen atom) | 109.6 |